## Bond lengths and angles, computed (isolated molecules, atoms numbered as in the SMILES, hydrogens last)

### COC(=O)/C=C/C=N\[Si](C)(C)C

bond,length (Å)
C1-O2,1.432
O2-C3,1.342
C3=O4,1.206
C3-C5,1.479
C5=C6,1.338
C6-C7,1.468
C7=N8,1.269
N8-Si9,1.754
Si9-C10,1.867
Si9-C11,1.867
Si9-C12,1.858

angle,value (degrees)
C1-O2-C3,114.4
O2-C3-O4,123.9
O2-C3-C5,110.8
O4-C3-C5,125.3
C3-C5-C6,120.5
C5-C6-C7,121.7
C6-C7-N8,127.1
C7-N8-Si9,129.6
N8-Si9-C10,110.0
N8-Si9-C11,110.1
N8-Si9-C12,106.0
C10-Si9-C11,111.3
C10-Si9-C12,109.7
C11-Si9-C12,109.6

### COC(=O)/C=C\C=N/c1ccc(C(F)(F)F)cc1

bond,length (Å)
C1-O2,1.433
O2-C3,1.342
C3=O4,1.207
C3-C5,1.481
C5=C6,1.343
C6-C7,1.467
C7=N8,1.281
N8-C9,1.406
C9:C10,1.395
C10:C11,1.387
C11:C12,1.391
C12-C13,1.497
C13-F14,1.336
C13-F15,1.339
C13-F16,1.343
C12:C17,1.391
C17:C18,1.387
C18:C9,1.397

angle,value (degrees)
C1-O2-C3,114.3
O2-C3-O4,123.4
O2-C3-C5,109.8
O4-C3-C5,126.8
C3-C5-C6,125.2
C5-C6-C7,126.1
C6-C7-N8,125.2
C7-N8-C9,120.7
N8-C9-C10,118.8
N8-C9-C18,121.4
C10-C9-C18,119.6
C9-C10-C11,120.1
C10-C11-C12,120.0
C11-C12-C13,120.5